Geometry of NC(=O)[C@]12CCOC[C@@]1(/N=C/c1ccnc3c(O)cccc13)CC2, C18H19N3O3 (computed, isolated molecules, Å, at the energy minimum)

43
NC(=O)[C@]12CCOC[C@@]1(/N=C/c1ccnc3c(O)cccc13)CC2
H -3.19 -2.11 0.48
H 4.69 -2.16 0.58
C 1.26 0.29 -2.56
C 2.13 -0.33 -1.63
C -0.76 1.05 2.86
H 1.02 0.95 -4.56
H -1.50 1.12 3.67
H 0.08 0.76 -0.17
H 3.27 0.23 -5.32
C -2.37 0.38 0.98
H 0.21 0.81 3.29
C -1.15 -0.09 1.90
C -2.10 -1.07 2.62
H -4.18 -0.76 1.73
C 3.96 -1.65 -0.03
O -0.65 2.29 2.22
H -1.83 3.76 1.49
H 2.51 -1.44 1.56
C -1.94 2.73 1.82
H -1.99 -1.14 3.70
H -3.60 0.53 2.78
C 2.73 -1.24 0.52
C 3.81 -0.56 -3.42
C -2.39 -0.38 -0.34
H 0.27 0.58 -2.26
O 5.03 -0.98 -3.80
O -1.95 0.12 -1.37
H -2.60 2.72 2.69
N -2.89 -1.64 -0.35
C -3.29 -0.24 2.07
C 2.96 0.07 -4.29
H -1.92 2.08 -0.21
C 1.68 0.48 -3.85
N 0.04 -0.66 1.34
H -3.52 2.13 0.50
H -2.03 -2.06 2.19
C 3.40 -0.77 -2.07
N 4.30 -1.42 -1.28
C -2.48 1.87 0.69
H -2.80 -2.16 -1.20
C 1.82 -0.58 -0.26
C 0.55 -0.10 0.31
H 5.42 -1.39 -3.01

Rotational constants (GHz): 0.497, 0.141, 0.131